## Enthalpies of homolysis (calculated, isolated molecules, 298.15 K, some bonds left out, from a machine-learned potential, ±2 kJ/mol)

### O=CCN1CCC(NO)C1OC(F)(F)F

| bond | radicals formed | enthalpy of homolysis (kJ/mol) |
| --- | --- | --- |
| C-F | O=CCN1CCC(NO)C1O[C](F)F + fluorine atom ([F]) | 539.5 |
| C-O | [O]C1C(NO)CCN1CC=O + F[C](F)F | 438.7 |
| C-H | O=CCN1C[CH]C(NO)C1OC(F)(F)F + hydrogen atom ([H]) | 419.0 |
| C-H | O=CCN1CCC(NO)[C]1OC(F)(F)F + hydrogen atom ([H]) | 408.5 |
| C-O | O=CCN1[CH]C(NO)CC1 + [O]C(F)(F)F | 405.3 |
| C-H | O=CCN1CC[C](NO)C1OC(F)(F)F + hydrogen atom ([H]) | 397.2 |
| C-H | O=CCN1[CH]CC(NO)C1OC(F)(F)F + hydrogen atom ([H]) | 384.6 |
| C-H | O=[C]CN1CCC(NO)C1OC(F)(F)F + hydrogen atom ([H]) | 373.8 |
| N-H | O=CCN1CCC([N]O)C1OC(F)(F)F + hydrogen atom ([H]) | 350.6 |
| C-H | O=C[CH]N1CCC(NO)C1OC(F)(F)F + hydrogen atom ([H]) | 335.2 |
| C-N | [CH2]C=O + ONC1CC[N]C1OC(F)(F)F | 324.5 |
| O-H | [O]NC1CCN(CC=O)C1OC(F)(F)F + hydrogen atom ([H]) | 323.8 |
| C-C | formyl radical ([CH]=O) + [CH2]N1CCC(NO)C1OC(F)(F)F | 321.2 |
| C-N | O=CCN1CC[CH]C1OC(F)(F)F + [NH]O | 294.5 |
| N-O | [NH]C1CCN(CC=O)C1OC(F)(F)F + hydroxyl radical ([OH]) | 271.4 |

### O=CCOC1CCSCC1NOC=O

| bond | radicals formed | enthalpy of homolysis (kJ/mol) |
| --- | --- | --- |
| C-H | O=CCOC1[CH]CSCC1NOC=O + hydrogen atom ([H]) | 409.9 |
| C-H | O=[C]ONC1CSCCC1OCC=O + hydrogen atom ([H]) | 408.3 |
| C-H | O=CCO[C]1CCSCC1NOC=O + hydrogen atom ([H]) | 408.1 |
| C-H | O=CCOC1CCSC[C]1NOC=O + hydrogen atom ([H]) | 400.5 |
| C-H | O=CCOC1CCS[CH]C1NOC=O + hydrogen atom ([H]) | 392.2 |
| C-H | O=CCOC1C[CH]SCC1NOC=O + hydrogen atom ([H]) | 390.9 |
| N-H | O=CCOC1CCSCC1[N]OC=O + hydrogen atom ([H]) | 376.1 |
| C-H | O=[C]COC1CCSCC1NOC=O + hydrogen atom ([H]) | 368.0 |
| C-H | O=C[CH]OC1CCSCC1NOC=O + hydrogen atom ([H]) | 347.3 |
| C-C | formyl radical ([CH]=O) + [CH2]OC1CCSCC1NOC=O | 322.6 |
| C-O | [CH2]C=O + [O]C1CCSCC1NOC=O | 320.6 |
| C-N | O=CCOC1[CH]CSCC1 + [NH]OC=O | 311.9 |
| C-O | [O]NC1CSCCC1OCC=O + formyl radical ([CH]=O) | 277.4 |
| N-O | [NH]C1CSCCC1OCC=O + [O]C=O | 247.3 |

### O=CCOc1n[nH]c(F)n1

| bond | radicals formed | enthalpy of homolysis (kJ/mol) |
| --- | --- | --- |
| C-F | O=CCOc1n[c][nH]n1 + fluorine atom ([F]) | 544.1 |
| C-O | [O]CC=O + Fc1n[c]n[nH]1 | 465.2 |
| N-H | O=CCOC1=N[N]C(F)=N1 + hydrogen atom ([H]) | 398.1 |
| C-H | O=[C]COc1n[nH]c(F)n1 + hydrogen atom ([H]) | 376.4 |
| C-H | O=C[CH]Oc1n[nH]c(F)n1 + hydrogen atom ([H]) | 367.0 |
| C-C | formyl radical ([CH]=O) + [CH2]Oc1n[nH]c(F)n1 | 338.5 |
| C-O | [CH2]C=O + [O]c1n[nH]c(F)n1 | 248.9 |

### O=CCOc1nn[nH]n1

| bond | radicals formed | enthalpy of homolysis (kJ/mol) |
| --- | --- | --- |
| C-O | [O]CC=O + [c]1nn[nH]n1 | 465.2 |
| N-H | O=CCOC1=N[N]N=N1 + hydrogen atom ([H]) | 429.6 |
| C-H | O=[C]COc1nn[nH]n1 + hydrogen atom ([H]) | 374.1 |
| C-H | O=C[CH]Oc1nn[nH]n1 + hydrogen atom ([H]) | 368.4 |
| C-C | formyl radical ([CH]=O) + [CH2]Oc1nn[nH]n1 | 336.7 |
| C-O | [CH2]C=O + [O]c1nn[nH]n1 | 262.1 |

### O=CCSc1cccc(C=Nc2nnsc2COC(F)(F)F)c1

| bond | radicals formed | enthalpy of homolysis (kJ/mol) |
| --- | --- | --- |
| C-F | O=CCSc1cccc(C=Nc2nnsc2CO[C](F)F)c1 + fluorine atom ([F]) | 536.0 |
| C-H | O=CCSc1cc[c]c(C=Nc2nnsc2COC(F)(F)F)c1 + hydrogen atom ([H]) | 477.6 |
| C-H | O=CCSc1[c]c(C=Nc2nnsc2COC(F)(F)F)ccc1 + hydrogen atom ([H]) | 473.6 |
| C-H | O=CCSc1[c]ccc(C=Nc2nnsc2COC(F)(F)F)c1 + hydrogen atom ([H]) | 472.2 |
| C-H | O=CCSc1c[c]cc(C=Nc2nnsc2COC(F)(F)F)c1 + hydrogen atom ([H]) | 472.1 |
| C-C | O=CCSc1c[c]ccc1 + [CH]=Nc1nnsc1COC(F)(F)F | 466.2 |
| C-C | O=CCSc1cccc(C=Nc2[c]snn2)c1 + [CH2]OC(F)(F)F | 454.7 |
| C-O | [O]Cc1snnc1N=Cc1cccc(SCC=O)c1 + F[C](F)F | 432.6 |
| C-H | O=CCSc1cccc([C]=Nc2nnsc2COC(F)(F)F)c1 + hydrogen atom ([H]) | 426.5 |
| C-N | [N]=Cc1cccc(SCC=O)c1 + FC(F)(F)OCc1[c]nns1 | 419.4 |
| C-H | O=[C]CSc1cccc(C=Nc2nnsc2COC(F)(F)F)c1 + hydrogen atom ([H]) | 383.0 |
| C-S | O=CC[S] + FC(F)(F)OCc1snnc1N=Cc1c[c]ccc1 | 366.3 |
| C-H | O=C[CH]Sc1cccc(C=Nc2nnsc2COC(F)(F)F)c1 + hydrogen atom ([H]) | 352.0 |
| C-H | O=CCSc1cccc(C=Nc2nnsc2[CH]OC(F)(F)F)c1 + hydrogen atom ([H]) | 349.1 |
| C-O | [CH2]c1snnc1N=Cc1cccc(SCC=O)c1 + [O]C(F)(F)F | 333.4 |
| C-C | formyl radical ([CH]=O) + [CH2]Sc1cccc(C=Nc2nnsc2COC(F)(F)F)c1 | 317.0 |
| C-S | [CH2]C=O + FC(F)(F)OCc1snnc1N=Cc1cccc([S])c1 | 252.9 |

### O=CCc1ccccn1

| bond | radicals formed | enthalpy of homolysis (kJ/mol) |
| --- | --- | --- |
| C-H | O=CCc1cc[c]cn1 + hydrogen atom ([H]) | 475.8 |
| C-H | O=CCc1[c]cccn1 + hydrogen atom ([H]) | 473.7 |
| C-H | O=CCc1c[c]ccn1 + hydrogen atom ([H]) | 469.1 |
| C-H | O=CCc1ccc[c]n1 + hydrogen atom ([H]) | 449.9 |
| C-C | [CH2]C=O + [c]1ccccn1 | 385.6 |
| C-H | O=[C]Cc1ccccn1 + hydrogen atom ([H]) | 375.4 |
| C-H | O=C[CH]c1ccccn1 + hydrogen atom ([H]) | 353.1 |
| C-C | formyl radical ([CH]=O) + [CH2]c1ccccn1 | 303.2 |